## Reaction enthalpies from bond strengths (calculated, gas phase, 298.15 K, bond dissociation enthalpies in kJ/mol, ±2 kJ/mol)

N#CCC(=O)C[N+](=O)[O-] + CCl → CC(=O)C[N+](=O)[O-] + N#CCCl
Broken: C-C in N#CCC(=O)C[N+](=O)[O-] 312, C-Cl in CCl 350
Formed: C-C in CC(=O)C[N+](=O)[O-] 364, C-Cl in N#CCCl 297
ΔH = 662 - 661 = 1 kJ/mol

CCN1CCN([N+](=O)[O-])CC1 + BrBr → CC(Br)N1CCN([N+](=O)[O-])CC1 + Br
Broken: C-H in CCN1CCN([N+](=O)[O-])CC1 389, Br-Br in BrBr 192
Formed: C-Br in CC(Br)N1CCN([N+](=O)[O-])CC1 290, H-Br in Br 365
ΔH = 581 - 655 = -74 kJ/mol

COP(=O)(OC)OC1CCCC(C(=O)O)C1 + Cl → CCl + COP(=O)(O)OC1CCCC(C(=O)O)C1
Broken: C-O in COP(=O)(OC)OC1CCCC(C(=O)O)C1 379, Cl-H in Cl 431
Formed: C-Cl in CCl 350, O-H in COP(=O)(O)OC1CCCC(C(=O)O)C1 473
ΔH = 810 - 823 = -13 kJ/mol